Calculated enthalpies of isomers (isolated molecules, 298.15 K)

C8H7F2NO (±2 kJ/mol)

isomer	ΔH relative to the lowest isomer listed (kJ/mol)
NC(=O)c1cccc(C(F)F)c1	0.0
NC(=O)c1ccccc1C(F)F	4.3

C11H21FO (±1 kJ/mol)

isomer	ΔH relative to the lowest isomer listed (kJ/mol)
CC[C@H](F)C(C)(C)[C@H]1CCCOC1	0.0
CC[C@H](F)C(C)(C)[C@@H]1CCCOC1	0.2

C4H6ClNS (±1.4 kJ/mol)

isomer	ΔH relative to the lowest isomer listed (kJ/mol)
N#C[C@H](CS)CCl	0.0
CS[C@H](C#N)CCl	17.9
CSC[C@H](Cl)C#N	24.4
S/C=C\C=N\CCl	68.7
CS/N=C/C=C\Cl	97.4
S/N=C/C=C/CCl	98.1

C17H19N3O2S (±4 kJ/mol)

isomer	ΔH relative to the lowest isomer listed (kJ/mol)
CCc1cccc(S(=O)(=O)Nc2cc(CC)c(C#N)c(C)n2)c1	0.0
CC(C)(C)c1ccc(C(=O)O)c(/N=C/[C@H]2Cc3nnsc3C2)c1	76.6
C=C[C@H](C(=O)c1nnsc1O)N(C)c1cccc2c1CCCC2	182.5
N[C@H](O)c1ccc([C@H](O)[C@H]2Cc3ccccc32)nc1S[C@H]1CN1	229.8

C6H6Cl2O (±0.8 kJ/mol)

isomer	ΔH relative to the lowest isomer listed (kJ/mol)
C=C/C=C(\Cl)C(=O)CCl	0.0
C=C/C=C(/Cl)C(=O)CCl	10.8

C7H6N8O3 (±3 kJ/mol)

isomer	ΔH relative to the lowest isomer listed (kJ/mol)
Nc1nncc(C(=O)O)c1NC(=O)c1nn[nH]n1	0.0
O=C(O)c1nnn(CNC(=O)c2nccnn2)n1	90.1
NC(=O)N(C(=O)Nc1cnon1)c1cncnn1	112.9
O=C(Nc1cncnc1)n1nnc(O/C=N\O)n1	225.5

C11H14N2O (±3 kJ/mol)

isomer	ΔH relative to the lowest isomer listed (kJ/mol)
N#C[C@](N)(CCO)Cc1ccccc1	0.0
N#C[C@](N)(CO)CCc1ccccc1	3.3
COC[C@H](N)Cc1ccc(C#N)cc1	38.8
COC[C@](N)(C#N)Cc1ccccc1	43.5

C8H11BN2O2S (±3 kJ/mol)

isomer	ΔH relative to the lowest isomer listed (kJ/mol)
Cc1ccc(NC(=S)NB(O)O)cc1	0.0
OB(O)NC(=S)NCc1ccccc1	15.7
C#CCC(C)(C)OB(O)c1csnn1	401.8